Effects of one substituent, calculated (isolated molecules, 298.15 K, machine-learned potential, ±0.5 kcal/mol)

Bond dissociation enthalpy:

substituent,molecule,product,bond dissociation enthalpy (kcal/mol)
carbamoyl,N#CCc1ccc(C(N)=O)cc1,N#CCc1c[c]c(C(N)=O)cc1 + [H],110.2
methyl,Cc1ccc(CC#N)cc1,Cc1[c]cc(CC#N)cc1 + [H],112.8
chloro,N#CCc1ccc(Cl)cc1,N#CCc1c[c]c(Cl)cc1 + [H],114.8
cyano,N#CCc1ccc(C#N)cc1,N#CCc1c[c]c(C#N)cc1 + [H],114.9
fluoro,N#CCc1ccc(F)cc1,N#CCc1c[c]c(F)cc1 + [H],115.6

substituent,molecule,product,bond dissociation enthalpy (kcal/mol)
tert-butyl,COC(O)CC(C)(C)C,COC([O])CC(C)(C)C + [H],105.2
H,COC(C)O,COC(C)[O] + [H],106.1
fluoromethyl,COC(O)CCF,COC([O])CCF + [H],106.4
4-methylphenyl,COC(O)Cc1ccc(C)cc1,COC([O])Cc1ccc(C)cc1 + [H],106.9
phenyl,COC(O)Cc1ccccc1,COC([O])Cc1ccccc1 + [H],106.9

Proton affinity:

substituent,molecule,product,proton affinity (kcal/mol)
bromo,COC(=O)NCBr,C[OH+]C(=O)NCBr,172.4
trifluoromethyl,COC(=O)NCC(F)(F)F,C[OH+]C(=O)NCC(F)(F)F,172.4
fluoro,COC(=O)NCF,C[OH+]C(=O)NCF,175.4
methyl,CCNC(=O)OC,CCNC(=O)[OH+]C,181.6
hydroxymethyl,COC(=O)NCCO,C[OH+]C(=O)NCCO,196.4